# Deprotonation enthalpies (computed, isolated molecules, 298.15 K, machine-learned potential, ±0.02 eV)

## C[Si](C)(C)C1(S)OC1O

ion formed,atom,deprotonation enthalpy (eV)
C[Si](C)(C)C1([S-])OC1O,S,14.325

## C[Si](C)(C)C1([N+](=O)[O-])SNC(N)C1F

ion formed,atom,deprotonation enthalpy (eV)
C[Si](C)(C)C1([N+](=O)[O-])S[N-]C(N)C1F,N,15.322
C[Si](C)(C)C1([N+](=O)[O-])SNC([NH-])C1F,N,16.059